Computed conformers (isolated molecules, atoms numbered as in the SMILES, hydrogens last, ±0.1 kcal/mol)

C#CCSCc1ccccc1:

conformer: shape | ΔE (kcal/mol)
- 1: C2-C3-S4-C5 -61°; C3-S4-C5-C6 -60°; S4-C5-C6-C7 -71° | 0.00
- 2: C2-C3-S4-C5 62°; C3-S4-C5-C6 -179°; S4-C5-C6-C7 -90° | 1.87
- 3: C2-C3-S4-C5 -179°; C3-S4-C5-C6 -60°; S4-C5-C6-C7 -66° | 2.03
- 4: C2-C3-S4-C5 81°; C3-S4-C5-C6 -62°; S4-C5-C6-C7 -65° | 2.41
- 5: C2-C3-S4-C5 -180°; C3-S4-C5-C6 180°; S4-C5-C6-C7 -89° | 3.27

ONc1c(B(O)O)c2cnccc2c2[nH]nnc12:

- 1: H19-O1-N2-C3 115°; O1-N2-C3-C4 -57°; C3-C4-B5-O6 -36°; C4-B5-O6-H21 1°; C4-B5-O7-H22 179° | 0.00
- 2: H19-O1-N2-C3 80°; O1-N2-C3-C4 143°; C3-C4-B5-O6 138°; C4-B5-O6-H21 -2°; C4-B5-O7-H22 175°; hydrogen bond O1-H···N17 2.18 Å; hydrogen bond N2-H···O7 2.04 Å | 1.45
- 3: H19-O1-N2-C3 -58°; O1-N2-C3-C4 -22°; C3-C4-B5-O6 -91°; C4-B5-O6-H21 8°; C4-B5-O7-H22 177° | 2.38
- 4: H19-O1-N2-C3 54°; O1-N2-C3-C4 68°; C3-C4-B5-O6 27°; C4-B5-O6-H21 -12°; C4-B5-O7-H22 180° | 2.46
- 5: H19-O1-N2-C3 -65°; O1-N2-C3-C4 -28°; C3-C4-B5-O6 -79°; C4-B5-O6-H21 -179°; C4-B5-O7-H22 -1° | 4.62

F[C@H]1C[C@H]2N[C@@]23CCOC[C@H]3[C@@H](OC(F)(F)F)C1:

- 1: C11-C12-O13-C14 -96°; C12-O13-C14-F15 -63°; N5 on C6 equatorial; C4 on C6 equatorial; C12 on C11 axial | 0.00
- 2: C11-C12-O13-C14 -121°; C12-O13-C14-F15 61°; N5 on C6 equatorial; C4 on C6 equatorial; C12 on C11 axial | 0.17
- 3: C11-C12-O13-C14 -95°; C12-O13-C14-F15 -63°; N5 on C6 equatorial; C4 on C6 equatorial; C12 on C11 axial | 0.79
- 4: C11-C12-O13-C14 -127°; C12-O13-C14-F15 -59° | 1.60
- 5: C11-C12-O13-C14 -123°; C12-O13-C14-F15 -179°; N5 on C6 axial; C4 on C6 equatorial; C12 on C11 axial | 2.89

ON[C@H]1CCCCCN[C@H]1Br:

- 1: H12-O1-N2-C3 124°; O1-N2-C3-C4 57° | 0.00
- 2: H12-O1-N2-C3 130°; O1-N2-C3-C4 164° | 0.66
- 3: H12-O1-N2-C3 121°; O1-N2-C3-C4 173° | 0.67
- 4: H12-O1-N2-C3 -125°; O1-N2-C3-C4 67° | 3.07